Calculated positions (Å), relaxed molecules. Atoms in the order of the SMILES, hydrogens last

Positions:
C1 -1.38 2.64 -2.35
C2 -0.96 1.62 -1.59
C3 -0.08 1.84 -0.46
C4 0.42 0.91 0.39
C5 1.29 1.40 1.48
O6 1.82 0.74 2.32
F7 1.48 2.74 1.49
Si8 0.20 -0.98 0.44
C9 -0.90 -1.63 -0.92
C10 -0.58 -1.42 2.08
C11 1.88 -1.76 0.26
H12 -2.03 2.48 -3.20
H13 -1.08 3.66 -2.13
H14 -1.27 0.61 -1.83
H15 0.18 2.88 -0.29
H16 -0.51 -1.44 -1.92
H17 -1.92 -1.24 -0.87
H18 -0.96 -2.71 -0.80
H19 -0.76 -2.49 2.13
H20 -1.55 -0.92 2.20
H21 0.06 -1.13 2.91
H22 2.54 -1.46 1.07
H23 2.34 -1.48 -0.69
H24 1.78 -2.85 0.27

Bonds of each atom but hydrogen, with their lengths:
C1: C2 1.34, H12 1.08, H13 1.09
C2: C1 1.34, C3 1.45, H14 1.08
C3: C2 1.45, C4 1.36, H15 1.09
C4: C3 1.36, C5 1.48, Si8 1.90
C5: C4 1.48, O6 1.19, F7 1.35
O6: C5 1.19
F7: C5 1.35
Si8: C4 1.90, C9 1.87, C10 1.87, C11 1.86
C9: Si8 1.87, H16 1.09, H17 1.09, H18 1.09
C10: Si8 1.87, H19 1.09, H20 1.10, H21 1.09
C11: Si8 1.86, H22 1.09, H23 1.09, H24 1.09

Double bonds: C1=C2, C3=C4, C5=O6

C3=C4 Z: C2 and Si8 on the same side

SMILES: C=C/C=C(/C(=O)F)[Si](C)(C)C

---

Positions:
C1 0.53 0.65 -3.37
C2 -0.08 0.77 -2.19
C3 0.16 -0.16 -1.10
C4 -0.42 -0.09 0.12
C5 -1.40 0.97 0.52
C6 -0.70 2.21 1.09
C7 -0.02 -1.01 1.19
O8 -0.36 -0.82 2.35
C9 0.86 -2.26 0.93
N10 1.40 -2.73 2.07
O11 1.02 -2.77 -0.17
H12 1.23 -0.15 -3.55
H13 0.35 1.35 -4.18
H14 -0.78 1.59 -2.03
H15 0.87 -0.95 -1.30
H16 -2.06 0.56 1.28
H17 -2.01 1.25 -0.33
H18 -0.04 2.65 0.34
H19 -0.10 1.94 1.96
H20 -1.43 2.96 1.39
H21 1.07 -2.36 2.94
H22 1.88 -3.61 2.04

Bonds of each atom but hydrogen, with their lengths:
C1: C2 1.33, H12 1.08, H13 1.09
C2: C1 1.33, C3 1.45, H14 1.09
C3: C2 1.45, C4 1.35, H15 1.08
C4: C3 1.35, C5 1.50, C7 1.47
C5: C4 1.50, C6 1.53, H16 1.09, H17 1.08
C6: C5 1.53, H18 1.09, H19 1.09, H20 1.09
C7: C4 1.47, O8 1.22, C9 1.55
O8: C7 1.22
C9: C7 1.55, N10 1.35, O11 1.22
N10: C9 1.35, H21 1.00, H22 1.00
O11: C9 1.22

Double bonds: C1=C2, C3=C4, C7=O8, C9=O11

C3=C4 E: C2 and C7 on opposite sides

SMILES: C=C/C=C(\CC)C(=O)C(N)=O